Distorted molecules: computed positions (Å) and forces (eV/Å, ±0.009); atoms in the order of the SMILES, hydrogens last

COc1ccc(/C=C\C=C\c2ccncc2)cc1:

Energy above the relaxed shape: 2.728 eV

atom x y z Fx Fy Fz
C1 -2.429 -3.623 2.916 -2.012 1.402 1.222
O2 -2.684 -3.846 1.591 -0.140 -0.467 -2.101
C3 -2.426 -2.855 0.713 1.261 3.379 -0.597
C4 -2.599 -3.062 -0.682 -0.536 -1.587 1.436
C5 -2.317 -2.060 -1.641 -2.174 -5.019 0.175
C6 -1.995 -0.883 -1.214 3.369 6.512 -1.206
C7 -1.622 0.200 -2.290 -2.622 -1.022 0.087
C8 -0.657 1.150 -2.274 -2.016 -3.550 1.450
C9 0.391 1.220 -1.358 1.747 0.470 1.439
C10 1.264 2.221 -1.417 3.527 -2.999 5.332
C11 2.531 2.389 -0.424 -4.958 -1.916 -1.623
C12 3.283 3.484 -0.610 3.687 1.135 2.571
C13 4.360 3.700 0.302 -0.936 -3.582 1.345
N14 4.654 2.782 1.360 0.205 3.454 -2.681
C15 3.818 1.788 1.471 -0.131 -0.639 0.741
C16 2.726 1.558 0.672 0.063 -0.127 -0.688
C17 -1.749 -0.581 0.119 0.436 2.080 2.447
C18 -1.926 -1.463 1.155 -1.979 -4.774 -4.570
H19 -1.453 -3.311 3.127 1.751 0.227 0.116
H20 -3.095 -2.805 3.297 0.342 -0.631 -0.101
H21 -2.668 -4.525 3.430 -0.053 -0.566 0.403
H22 -3.020 -4.071 -0.947 0.651 1.184 0.023
H23 -2.491 -2.300 -2.672 0.115 0.085 -0.332
H24 -2.430 0.193 -3.119 1.657 0.221 1.162
H25 -0.647 1.806 -3.032 0.040 2.333 -2.630
H26 0.600 0.525 -0.556 -0.571 -0.486 -0.260
H27 1.231 2.965 -2.041 -0.466 3.944 -3.702
H28 3.200 4.198 -1.360 -0.582 0.856 -1.416
H29 5.076 4.456 0.175 0.616 1.049 -0.053
H30 4.050 1.123 2.279 -0.097 -0.397 0.319
H31 2.125 0.692 0.887 -0.272 -0.074 -0.161
H32 -1.436 0.464 0.471 -0.477 -1.486 -1.056
H33 -1.800 -1.322 2.144 0.553 0.991 2.910

C=C[C@H](C)O/C=C/[Si](C)(C)C:

Energy above the relaxed shape: 8.400 eV

atom x y z Fx Fy Fz
C1 -0.915 2.840 0.743 0.111 1.893 -1.924
C2 -1.356 1.999 1.693 -0.008 3.113 -3.151
C3 -0.557 1.120 2.389 2.354 -9.028 -3.109
C4 -0.476 1.334 3.772 3.699 0.206 3.058
O5 0.876 0.858 1.799 -2.985 2.254 3.121
C6 0.828 0.078 0.679 16.660 8.916 9.311
C7 -0.098 -0.310 0.151 -10.439 -9.049 -13.532
Si8 0.309 -1.219 -1.642 0.005 -2.988 1.389
C9 2.136 -1.331 -1.822 2.943 -2.743 0.852
C10 -0.484 -0.404 -3.122 6.756 -0.585 -1.094
C11 -0.139 -3.177 -1.587 -6.155 8.667 -0.668
H12 -1.674 3.776 0.441 2.314 -2.842 0.289
H13 0.162 2.667 0.199 -2.822 0.944 1.718
H14 -2.377 2.017 1.911 -1.418 0.271 0.884
H15 -0.891 -0.082 2.077 -0.125 3.068 1.560
H16 -1.294 1.467 4.370 -2.857 0.239 0.670
H17 0.038 2.274 3.838 0.547 0.716 0.506
H18 0.128 0.619 4.367 -0.105 0.127 -0.870
H19 1.937 0.340 0.521 -1.166 -2.143 -1.430
H20 -1.087 -0.234 0.128 -3.687 0.598 1.038
H21 2.639 -1.819 -2.761 -1.445 0.460 1.671
H22 2.780 -1.777 -0.833 -2.058 1.150 -2.654
H23 2.444 -0.351 -1.919 1.189 2.443 0.035
H24 -1.449 -0.452 -3.109 -5.928 0.818 0.516
H25 -0.292 -1.088 -4.034 0.486 1.225 1.242
H26 0.054 0.599 -3.190 -1.301 -1.133 -0.427
H27 0.228 -3.696 -0.880 2.473 -3.558 5.228
H28 -0.321 -3.676 -2.400 0.503 -2.683 -5.234
H29 -1.373 -3.050 -1.489 2.460 -0.358 1.005